Relaxed molecules, calculated positions (Å). Atoms in the order of the SMILES, hydrogens last

N#Cc1ccc(/C=C\C(=O)CC2CC2)cc1

Bonds of each atom but hydrogen, with their lengths:
N1: C2 1.158
C2: N1 1.158, C3 1.434
C3: C2 1.434, C4 1.396, C16 1.395
C4: C3 1.396, C5 1.385, H17 1.080
C5: C4 1.385, C6 1.399, H18 1.082
C6: C5 1.399, C7 1.469, C15 1.398
C7: C6 1.469, C8 1.339, H19 1.084
C8: C7 1.339, C9 1.497, H20 1.083
C9: C8 1.497, O10 1.213, C11 1.513
O10: C9 1.213
C11: C9 1.513, C12 1.500, H21 1.092, H22 1.097
C12: C11 1.500, C13 1.500, C14 1.501, H23 1.081
C13: C12 1.500, C14 1.506, H24 1.080, H25 1.080
C14: C12 1.501, C13 1.506, H26 1.079, H27 1.079
C15: C6 1.398, C16 1.388, H28 1.082
C16: C3 1.395, C15 1.388, H29 1.081

Angles: N1–C2–C3 180°, C2–C3–C4 120°, C2–C3–C16 120°, C4–C3–C16 120°, C3–C4–C5 120°, C4–C5–C6 121°, C5–C6–C7 119°, C5–C6–C15 119°, C7–C6–C15 122°, C6–C7–C8 127°, C7–C8–C9 127°, C8–C9–O10 120°, C8–C9–C11 117°, O10–C9–C11 122°, C9–C11–C12 113°, C11–C12–C13 119°, C11–C12–C14 119°, C13–C12–C14 60°, C12–C13–C14 60°, C12–C14–C13 60°, C6–C15–C16 121°, C3–C16–C15 120°

C7=C8 Z: C6 and C9 on the same side

| atom | x (Å) | y (Å) | z (Å) |
| --- | --- | --- | --- |
| N1 | -3.758 | -3.021 | 2.330 |
| C2 | -3.117 | -2.090 | 2.078 |
| C3 | -2.326 | -0.936 | 1.762 |
| C4 | -2.953 | 0.270 | 1.442 |
| C5 | -2.183 | 1.382 | 1.142 |
| C6 | -0.786 | 1.309 | 1.133 |
| C7 | -0.006 | 2.507 | 0.793 |
| C8 | 1.166 | 2.539 | 0.146 |
| C9 | 1.904 | 1.369 | -0.426 |
| O10 | 3.042 | 1.143 | -0.073 |
| C11 | 1.223 | 0.583 | -1.525 |
| C12 | 1.930 | -0.694 | -1.871 |
| C13 | 1.195 | -1.748 | -2.645 |
| C14 | 1.522 | -1.968 | -1.191 |
| C15 | -0.172 | 0.101 | 1.478 |
| C16 | -0.934 | -1.017 | 1.786 |
| H17 | -4.031 | 0.329 | 1.435 |
| H18 | -2.667 | 2.318 | 0.897 |
| H19 | -0.430 | 3.449 | 1.122 |
| H20 | 1.676 | 3.488 | 0.033 |
| H21 | 0.183 | 0.397 | -1.247 |
| H22 | 1.182 | 1.259 | -2.388 |
| H23 | 2.985 | -0.585 | -2.079 |
| H24 | 1.745 | -2.316 | -3.380 |
| H25 | 0.163 | -1.555 | -2.899 |
| H26 | 0.703 | -1.918 | -0.490 |
| H27 | 2.293 | -2.681 | -0.944 |
| H28 | 0.907 | 0.038 | 1.525 |
| H29 | -0.456 | -1.948 | 2.056 |

CC(=O)OC1=CCC[C@H]1[S@](C)=O

Bonds of each atom but hydrogen, with their lengths:
C1: C2 1.491, H13 1.084, H14 1.089, H15 1.087
C2: C1 1.491, O3 1.198, O4 1.371
O3: C2 1.198
O4: C2 1.371, C5 1.375
C5: O4 1.375, C6 1.330, C9 1.502
C6: C5 1.330, C7 1.500, H16 1.079
C7: C6 1.500, C8 1.545, H17 1.090, H18 1.091
C8: C7 1.545, C9 1.538, H19 1.088, H20 1.094
C9: C5 1.502, C8 1.538, S10 1.821, H21 1.092
S10: C9 1.821, C11 1.797, O12 1.484
C11: S10 1.797, H22 1.089, H23 1.089, H24 1.087
O12: S10 1.484

Angles: C1–C2–O3 127°, C1–C2–O4 111°, O3–C2–O4 122°, C2–O4–C5 116°, O4–C5–C6 125°, O4–C5–C9 122°, C6–C5–C9 113°, C5–C6–C7 111°, C6–C7–C8 104°, C7–C8–C9 106°, C5–C9–C8 103°, C5–C9–S10 111°, C8–C9–S10 112°, C9–S10–C11 96°, C9–S10–O12 108°, C11–S10–O12 106°

| atom | x (Å) | y (Å) | z (Å) |
| --- | --- | --- | --- |
| C1 | -1.502 | 2.192 | 2.464 |
| C2 | -1.402 | 0.907 | 1.715 |
| O3 | -1.283 | -0.192 | 2.178 |
| O4 | -1.453 | 1.132 | 0.364 |
| C5 | -1.039 | 0.095 | -0.438 |
| C6 | -1.737 | -0.403 | -1.455 |
| C7 | -0.961 | -1.470 | -2.169 |
| C8 | 0.465 | -1.334 | -1.589 |
| C9 | 0.324 | -0.520 | -0.292 |
| S10 | 1.603 | 0.771 | -0.170 |
| C11 | 2.979 | -0.363 | 0.050 |
| O12 | 1.432 | 1.455 | 1.136 |
| H13 | -1.765 | 1.990 | 3.496 |
| H14 | -0.521 | 2.662 | 2.415 |
| H15 | -2.227 | 2.854 | 1.998 |
| H16 | -2.745 | -0.107 | -1.703 |
| H17 | -0.966 | -1.337 | -3.251 |
| H18 | -1.383 | -2.455 | -1.965 |
| H19 | 0.942 | -2.296 | -1.414 |
| H20 | 1.087 | -0.778 | -2.296 |
| H21 | 0.399 | -1.106 | 0.626 |
| H22 | 2.787 | -0.967 | 0.935 |
| H23 | 3.102 | -0.982 | -0.837 |
| H24 | 3.863 | 0.252 | 0.201 |

CC(C)C/C(=N/O)[C@H]1CO1

Bonds of each atom but hydrogen, with their lengths:
C1: C2 1.523, H11 1.090, H12 1.088, H13 1.092
C2: C1 1.523, C3 1.523, C4 1.534, H14 1.092
C3: C2 1.523, H15 1.089, H16 1.089, H17 1.092
C4: C2 1.534, C5 1.495, H18 1.092, H19 1.092
C5: C4 1.495, N6 1.280, C8 1.486
N6: C5 1.280, O7 1.411
O7: N6 1.411, H20 0.958
C8: C5 1.486, C9 1.468, O10 1.431, H21 1.080
C9: C8 1.468, O10 1.426, H22 1.082, H23 1.081
O10: C8 1.431, C9 1.426

Angles: C1–C2–C3 111°, C1–C2–C4 111°, C3–C2–C4 109°, C2–C4–C5 113°, C4–C5–N6 118°, C4–C5–C8 120°, N6–C5–C8 122°, C5–N6–O7 111°, C5–C8–C9 120°, C5–C8–O10 116°, C9–C8–O10 59°, C8–C9–O10 59°, C8–O10–C9 62°

C5=N6 Z: C8 and O7 on the same side

| atom | x (Å) | y (Å) | z (Å) |
| --- | --- | --- | --- |
| C1 | 0.852 | 2.049 | 0.291 |
| C2 | 1.186 | 0.660 | -0.237 |
| C3 | 2.315 | 0.728 | -1.257 |
| C4 | -0.041 | -0.003 | -0.876 |
| C5 | -1.149 | -0.256 | 0.096 |
| N6 | -2.177 | 0.505 | 0.041 |
| O7 | -3.130 | 0.143 | 1.016 |
| C8 | -1.022 | -1.353 | 1.090 |
| C9 | -0.960 | -2.747 | 0.635 |
| O10 | 0.216 | -2.071 | 1.074 |
| H11 | 1.732 | 2.510 | 0.739 |
| H12 | 0.064 | 2.020 | 1.041 |
| H13 | 0.509 | 2.693 | -0.522 |
| H14 | 1.511 | 0.033 | 0.596 |
| H15 | 2.584 | -0.265 | -1.615 |
| H16 | 3.203 | 1.184 | -0.822 |
| H17 | 2.016 | 1.330 | -2.117 |
| H18 | -0.427 | 0.634 | -1.674 |
| H19 | 0.263 | -0.955 | -1.317 |
| H20 | -3.813 | 0.801 | 0.880 |
| H21 | -1.421 | -1.157 | 2.074 |
| H22 | -1.314 | -3.531 | 1.292 |
| H23 | -0.998 | -2.953 | -0.426 |

CCc1ncccc1CN

Bonds of each atom but hydrogen, with their lengths:
C1: C2 1.527, H11 1.088, H12 1.088, H13 1.089
C2: C1 1.527, C3 1.503, H14 1.088, H15 1.090
C3: C2 1.503, N4 1.340, C8 1.404
N4: C3 1.340, C5 1.333
C5: N4 1.333, C6 1.387, H16 1.083
C6: C5 1.387, C7 1.387, H17 1.080
C7: C6 1.387, C8 1.392, H18 1.082
C8: C3 1.404, C7 1.392, C9 1.505
C9: C8 1.505, N10 1.464, H19 1.091, H20 1.095
N10: C9 1.464, H21 1.011, H22 1.013

Angles: C1–C2–C3 111°, C2–C3–N4 115°, C2–C3–C8 123°, N4–C3–C8 122°, C3–N4–C5 119°, N4–C5–C6 123°, C5–C6–C7 118°, C6–C7–C8 120°, C3–C8–C7 118°, C3–C8–C9 122°, C7–C8–C9 120°, C8–C9–N10 111°

| atom | x (Å) | y (Å) | z (Å) |
| --- | --- | --- | --- |
| C1 | -0.935 | -0.797 | -2.280 |
| C2 | -0.896 | -1.302 | -0.839 |
| C3 | 0.286 | -0.743 | -0.097 |
| N4 | 1.468 | -1.269 | -0.446 |
| C5 | 2.572 | -0.815 | 0.147 |
| C6 | 2.565 | 0.176 | 1.118 |
| C7 | 1.341 | 0.716 | 1.483 |
| C8 | 0.173 | 0.263 | 0.876 |
| C9 | -1.150 | 0.864 | 1.266 |
| N10 | -1.706 | 1.643 | 0.158 |
| H11 | -1.089 | 0.280 | -2.295 |
| H12 | 0.001 | -1.031 | -2.783 |
| H13 | -1.750 | -1.267 | -2.829 |
| H14 | -1.825 | -1.040 | -0.337 |
| H15 | -0.799 | -2.388 | -0.835 |
| H16 | 3.502 | -1.272 | -0.167 |
| H17 | 3.487 | 0.507 | 1.573 |
| H18 | 1.283 | 1.487 | 2.240 |
| H19 | -1.863 | 0.074 | 1.508 |
| H20 | -1.002 | 1.448 | 2.180 |
| H21 | -1.078 | 2.400 | -0.075 |
| H22 | -2.585 | 2.064 | 0.433 |

C=CCC(=C)CO/C=C\SC

Bonds of each atom but hydrogen, with their lengths:
C1: C2 1.332, H12 1.081, H13 1.084
C2: C1 1.332, C3 1.502, H14 1.085
C3: C2 1.502, C4 1.506, H15 1.092, H16 1.092
C4: C3 1.506, C5 1.335, C6 1.501
C5: C4 1.335, H17 1.081, H18 1.082
C6: C4 1.501, O7 1.428, H19 1.094, H20 1.088
O7: C6 1.428, C8 1.355
C8: O7 1.355, C9 1.336, H21 1.085
C9: C8 1.336, S10 1.756, H22 1.080
S10: C9 1.756, C11 1.806
C11: S10 1.806, H23 1.087, H24 1.089, H25 1.085

Angles: C1–C2–C3 124°, C2–C3–C4 112°, C3–C4–C5 123°, C3–C4–C6 116°, C5–C4–C6 121°, C4–C6–O7 112°, C6–O7–C8 114°, O7–C8–C9 122°, C8–C9–S10 125°, C9–S10–C11 102°

C8=C9 Z: O7 and S10 on the same side

| atom | x (Å) | y (Å) | z (Å) |
| --- | --- | --- | --- |
| C1 | -1.563 | -1.444 | -1.637 |
| C2 | -1.099 | -2.092 | -0.570 |
| C3 | -0.845 | -1.436 | 0.757 |
| C4 | 0.622 | -1.379 | 1.093 |
| C5 | 1.147 | -1.950 | 2.179 |
| C6 | 1.491 | -0.635 | 0.121 |
| O7 | 0.915 | 0.620 | -0.244 |
| C8 | 0.819 | 1.499 | 0.783 |
| C9 | -0.114 | 2.455 | 0.818 |
| S10 | -1.382 | 2.675 | -0.377 |
| C11 | -0.440 | 2.747 | -1.916 |
| H12 | -1.725 | -1.952 | -2.577 |
| H13 | -1.794 | -0.386 | -1.584 |
| H14 | -0.863 | -3.149 | -0.642 |
| H15 | -1.364 | -1.976 | 1.552 |
| H16 | -1.244 | -0.420 | 0.728 |
| H17 | 0.535 | -2.517 | 2.866 |
| H18 | 2.203 | -1.868 | 2.401 |
| H19 | 2.492 | -0.482 | 0.534 |
| H20 | 1.573 | -1.177 | -0.819 |
| H21 | 1.565 | 1.408 | 1.565 |
| H22 | -0.107 | 3.145 | 1.649 |
| H23 | 0.302 | 3.539 | -1.862 |
| H24 | -1.161 | 2.982 | -2.698 |
| H25 | 0.038 | 1.796 | -2.124 |

CC(=O)C[C@H](CN)OC(C)=O

Bonds of each atom but hydrogen, with their lengths:
C1: C2 1.507, H12 1.085, H13 1.089, H14 1.091
C2: C1 1.507, O3 1.212, C4 1.510
O3: C2 1.212
C4: C2 1.510, C5 1.515, H15 1.092, H16 1.090
C5: C4 1.515, C6 1.514, O8 1.450, H17 1.087
C6: C5 1.514, N7 1.461, H18 1.088, H19 1.094
N7: C6 1.461, H20 1.012, H21 1.010
O8: C5 1.450, C9 1.345
C9: O8 1.345, C10 1.499, O11 1.204
C10: C9 1.499, H22 1.088, H23 1.089, H24 1.084
O11: C9 1.204

Angles: C1–C2–O3 122°, C1–C2–C4 116°, O3–C2–C4 122°, C2–C4–C5 113°, C4–C5–C6 114°, C4–C5–O8 109°, C6–C5–O8 105°, C5–C6–N7 111°, C5–O8–C9 116°, O8–C9–C10 111°, O8–C9–O11 124°, C10–C9–O11 125°

C5 [C@H]: H17, C6, O8 anticlockwise seen from C4

| atom | x (Å) | y (Å) | z (Å) |
| --- | --- | --- | --- |
| C1 | -0.263 | -2.315 | 2.582 |
| C2 | -0.037 | -1.982 | 1.130 |
| O3 | 0.286 | -2.827 | 0.323 |
| C4 | -0.238 | -0.535 | 0.750 |
| C5 | 0.170 | -0.224 | -0.676 |
| C6 | 1.662 | -0.304 | -0.922 |
| N7 | 2.389 | 0.553 | 0.011 |
| O8 | -0.196 | 1.146 | -0.980 |
| C9 | -1.491 | 1.367 | -1.270 |
| C10 | -1.736 | 2.818 | -1.558 |
| O11 | -2.330 | 0.503 | -1.284 |
| H12 | -0.227 | -3.389 | 2.730 |
| H13 | -1.221 | -1.919 | 2.917 |
| H14 | 0.512 | -1.835 | 3.181 |
| H15 | -1.299 | -0.314 | 0.880 |
| H16 | 0.320 | 0.095 | 1.443 |
| H17 | -0.353 | -0.882 | -1.366 |
| H18 | 1.965 | -1.337 | -0.763 |
| H19 | 1.839 | -0.058 | -1.973 |
| H20 | 2.224 | 1.525 | -0.216 |
| H21 | 3.383 | 0.396 | -0.074 |
| H22 | -1.072 | 3.157 | -2.351 |
| H23 | -1.516 | 3.405 | -0.668 |
| H24 | -2.771 | 2.957 | -1.848 |

C#CC/C=C(/Cc1ccccc1)C1CC1

Bonds of each atom but hydrogen, with their lengths:
C1: C2 1.206, H16 1.062
C2: C1 1.206, C3 1.464
C3: C2 1.464, C4 1.506, H17 1.088, H18 1.092
C4: C3 1.506, C5 1.337, H19 1.084
C5: C4 1.337, C6 1.510, C13 1.490
C6: C5 1.510, C7 1.511, H20 1.090, H21 1.092
C7: C6 1.511, C8 1.395, C12 1.393
C8: C7 1.395, C9 1.388, H22 1.083
C9: C8 1.388, C10 1.392, H23 1.082
C10: C9 1.392, C11 1.390, H24 1.081
C11: C10 1.390, C12 1.393, H25 1.080
C12: C7 1.393, C11 1.393, H26 1.083
C13: C5 1.490, C14 1.508, C15 1.504, H27 1.084
C14: C13 1.508, C15 1.502, H28 1.081, H29 1.080
C15: C13 1.504, C14 1.502, H30 1.080, H31 1.080

Angles: C1–C2–C3 179°, C2–C3–C4 112°, C3–C4–C5 126°, C4–C5–C6 120°, C4–C5–C13 124°, C6–C5–C13 115°, C5–C6–C7 111°, C6–C7–C8 120°, C6–C7–C12 121°, C8–C7–C12 119°, C7–C8–C9 121°, C8–C9–C10 120°, C9–C10–C11 120°, C10–C11–C12 120°, C7–C12–C11 121°, C5–C13–C14 119°, C5–C13–C15 122°, C14–C13–C15 60°, C13–C14–C15 60°, C13–C15–C14 60°

C4=C5 Z: C3 and C13 on the same side

| atom | x (Å) | y (Å) | z (Å) |
| --- | --- | --- | --- |
| C1 | -0.425 | -5.116 | -0.794 |
| C2 | 0.130 | -4.157 | -0.319 |
| C3 | 0.778 | -2.974 | 0.251 |
| C4 | -0.216 | -1.902 | 0.612 |
| C5 | -0.360 | -0.724 | -0.004 |
| C6 | -1.334 | 0.301 | 0.526 |
| C7 | -0.623 | 1.562 | 0.958 |
| C8 | 0.157 | 1.562 | 2.115 |
| C9 | 0.844 | 2.702 | 2.508 |
| C10 | 0.765 | 3.863 | 1.744 |
| C11 | -0.006 | 3.874 | 0.588 |
| C12 | -0.696 | 2.728 | 0.200 |
| C13 | 0.422 | -0.296 | -1.198 |
| C14 | -0.314 | -0.009 | -2.482 |
| C15 | 0.605 | -1.193 | -2.391 |
| H16 | -0.911 | -5.964 | -1.210 |
| H17 | 1.513 | -2.590 | -0.453 |
| H18 | 1.321 | -3.274 | 1.150 |
| H19 | -0.860 | -2.127 | 1.455 |
| H20 | -1.883 | -0.121 | 1.368 |
| H21 | -2.057 | 0.553 | -0.252 |
| H22 | 0.227 | 0.657 | 2.705 |
| H23 | 1.441 | 2.688 | 3.410 |
| H24 | 1.301 | 4.751 | 2.049 |
| H25 | -0.074 | 4.771 | -0.009 |
| H26 | -1.296 | 2.738 | -0.701 |
| H27 | 1.238 | 0.386 | -0.986 |
| H28 | -1.375 | -0.214 | -2.499 |
| H29 | -0.002 | 0.844 | -3.066 |
| H30 | 0.144 | -2.169 | -2.356 |
| H31 | 1.547 | -1.150 | -2.918 |

CS/N=C/C=C\CN

Bonds of each atom but hydrogen, with their lengths:
C1: S2 1.789, H9 1.086, H10 1.086, H11 1.089
S2: C1 1.789, N3 1.687
N3: S2 1.687, C4 1.287
C4: N3 1.287, C5 1.452, H12 1.090
C5: C4 1.452, C6 1.342, H13 1.082
C6: C5 1.342, C7 1.496, H14 1.083
C7: C6 1.496, N8 1.463, H15 1.093, H16 1.091
N8: C7 1.463, H17 1.012, H18 1.012

Angles: C1–S2–N3 98°, S2–N3–C4 117°, N3–C4–C5 119°, C4–C5–C6 126°, C5–C6–C7 127°, C6–C7–N8 109°

N3=C4 E: S2 and C5 on opposite sides
C5=C6 Z: C4 and C7 on the same side

| atom | x (Å) | y (Å) | z (Å) |
| --- | --- | --- | --- |
| C1 | -3.859 | -1.866 | 0.543 |
| S2 | -2.922 | -0.589 | -0.289 |
| N3 | -1.394 | -1.006 | 0.292 |
| C4 | -0.400 | -0.285 | -0.093 |
| C5 | 0.930 | -0.602 | 0.395 |
| C6 | 2.060 | 0.052 | 0.083 |
| C7 | 2.203 | 1.232 | -0.825 |
| N8 | 2.824 | 2.330 | -0.083 |
| H9 | -3.768 | -1.762 | 1.620 |
| H10 | -3.521 | -2.848 | 0.226 |
| H11 | -4.898 | -1.726 | 0.250 |
| H12 | -0.530 | 0.560 | -0.769 |
| H13 | 0.972 | -1.443 | 1.075 |
| H14 | 2.984 | -0.276 | 0.544 |
| H15 | 1.246 | 1.495 | -1.282 |
| H16 | 2.881 | 0.964 | -1.637 |
| H17 | 2.997 | 3.117 | -0.695 |
| H18 | 2.198 | 2.653 | 0.643 |